**Bond strengths, computed (gas phase, 298.15 K, some bonds left out, ±0.5 kcal/mol)**

COP(=O)(OC)c1ccc([N+](=O)[O-])o1:

bond: radicals formed; bond dissociation enthalpy (kcal/mol)
C-O: [CH3] + COP([O])(=O)c1ccc([N+](=O)[O-])o1; 92.3
O-P: C[O] + CO[P](=O)c1ccc([N+](=O)[O-])o1; 110.7
C-P: CO[P](=O)OC + O=[N+]([O-])c1cc[c]o1; 108.9
C-H: [CH2]OP(=O)(OC)c1ccc([N+](=O)[O-])o1 + [H]; 100.5
C-H: COP(=O)(OC)c1[c]cc([N+](=O)[O-])o1 + [H]; 121.6
C-H: COP(=O)(OC)c1c[c]c([N+](=O)[O-])o1 + [H]; 122.2
C-N: COP(=O)(OC)c1cc[c]o1 + O=[N+][O-]; 73.9

C=CCC(N)CO:

C-C: [CH]=C + [CH2]C(N)CO; 100.3
C-C: [CH2]C=C + N[CH]CO; 69.5
C-N: C=CC[CH]CO + [NH2]; 88.6
C-C: C=CC[CH]N + [CH2]O; 81.1
C-O: [CH2]C(N)CC=C + [OH]; 96.9
C-H: [CH]=CCC(N)CO + [H]; 111.3
C-H: C=[C]CC(N)CO + [H]; 106.9
C-H: C=C[CH]C(N)CO + [H]; 85.7
C-H: C=CC[C](N)CO + [H]; 92.7
N-H: C=CCC([NH])CO + [H]; 101.4
C-H: C=CCC(N)[CH]O + [H]; 93.2
O-H: C=CCC(N)C[O] + [H]; 105.5

N#Cc1nc(C=O)co1:

C-C: [C]#N + O=Cc1co[c]n1; 132.5
C-C: N#Cc1n[c]co1 + [CH]=O; 103.7
C-H: N#Cc1nc([C]=O)co1 + [H]; 92.8
C-H: N#Cc1nc(C=O)[c]o1 + [H]; 123.1

NC1=CC1C(F)(F)F:

C-N: [NH2] + FC(F)(F)C1[C]=C1; 106.9
C-C: NC1=C[CH]1 + F[C](F)F; 98.3
C-F: NC1=CC1[C](F)F + [F]; 126.9
N-H: [NH]C1=CC1C(F)(F)F + [H]; 91.9
C-H: NC1=[C]C1C(F)(F)F + [H]; 114.3
C-H: NC1=C[C]1C(F)(F)F + [H]; 96.8

O=[N+]([O-])CNc1cccc(S)c1:

C-N: [CH2][N+](=O)[O-] + [NH]c1cccc(S)c1; 76.2
C-N: [NH]C[N+](=O)[O-] + Sc1c[c]ccc1; 101.7
C-S: O=[N+]([O-])CNc1c[c]ccc1 + [SH]; 87.9
C-H: O=[N+]([O-])[CH]Nc1cccc(S)c1 + [H]; 83.1
N-H: O=[N+]([O-])C[N]c1cccc(S)c1 + [H]; 93.3
C-H: O=[N+]([O-])CNc1[c]ccc(S)c1 + [H]; 113.2
C-H: O=[N+]([O-])CNc1c[c]cc(S)c1 + [H]; 112.9
C-H: O=[N+]([O-])CNc1cc[c]c(S)c1 + [H]; 114.0
S-H: O=[N+]([O-])CNc1cccc([S])c1 + [H]; 80.9
C-H: O=[N+]([O-])CNc1[c]c(S)ccc1 + [H]; 112.7
C-N: O=[N+][O-] + [CH2]Nc1cccc(S)c1; 54.6

COC(O)=CC(=O)CBr:

C-O: [CH3] + [O]C(O)=CC(=O)CBr; 65.5
C-O: CO[C]=CC(=O)CBr + [OH]; 127.0
C-C: [CH]=C(O)OC + O=[C]CBr; 116.3
C-C: COC(O)=C[C]=O + [CH2]Br; 88.2
C-H: [CH2]OC(O)=CC(=O)CBr + [H]; 100.1
O-H: COC([O])=CC(=O)CBr + [H]; 88.7
C-H: COC(O)=[C]C(=O)CBr + [H]; 118.5
C-H: COC(O)=CC(=O)[CH]Br + [H]; 93.1

CC#CC(C)C#N:

C-C: [CH3] + [C]#CC(C)C#N; 127.1
C-C: [C]#CC + C[CH]C#N; 112.2
C-C: CC#C[CH]C#N + [CH3]; 72.3
C-C: CC#C[CH]C + [C]#N; 105.0
C-H: [CH2]C#CC(C)C#N + [H]; 91.8
C-H: CC#C[C](C)C#N + [H]; 80.9
C-H: [CH2]C(C#N)C#CC + [H]; 104.2

CC(=O)OC1C(=O)NC1CN:

C-C: [CH3] + NCC1NC(=O)C1O[C]=O; 96.4
C-O: CC([O])=O + NCC1[CH]C(=O)N1; 88.3
C-C: CC(=O)OC1[CH]NC1=O + [CH2]N; 84.3
C-N: [CH2]C1NC(=O)C1OC(C)=O + [NH2]; 86.7
C-H: [CH2]C(=O)OC1C(=O)NC1CN + [H]; 98.8
C-H: CC(=O)O[C]1C(=O)NC1CN + [H]; 97.3
N-H: CC(=O)OC1C(=O)[N]C1CN + [H]; 108.6
C-H: CC(=O)OC1[C](CN)NC1=O + [H]; 97.5
C-H: CC(=O)OC1C(=O)NC1[CH]N + [H]; 90.8
N-H: CC(=O)OC1C(=O)NC1C[NH] + [H]; 100.2